Bond dissociation enthalpy by substituent (computed, gas phase, 298.15 K, ±2 kJ/mol):

substituent    molecule                        product                               bond dissociation enthalpy (kJ/mol)
dimethylamino  CN(C)c1cccc(NC(=O)CN)c1         CN(C)c1c[c]ccc1 + [NH]C(=O)CN         471.7
acetyl         CC(=O)c1cccc(NC(=O)CN)c1        CC(=O)c1c[c]ccc1 + [NH]C(=O)CN        473.1
formyl         NCC(=O)Nc1cccc(C=O)c1           [NH]C(=O)CN + O=Cc1c[c]ccc1           473.5
cyano          N#Cc1cccc(NC(=O)CN)c1           N#Cc1c[c]ccc1 + [NH]C(=O)CN           474.1
nitro          NCC(=O)Nc1cccc([N+](=O)[O-])c1  [NH]C(=O)CN + O=[N+]([O-])c1c[c]ccc1  475.1

substituent    molecule              product                         bond dissociation enthalpy (kJ/mol)
hydroxymethyl  O=S(=O)(CCO)NCC1CC1   [NH]S(=O)(=O)CCO + [CH2]C1CC1   364.8
hydroxy        O=S(=O)(CO)NCC1CC1    [NH]S(=O)(=O)CO + [CH2]C1CC1    367.6
ethynyl        C#CCS(=O)(=O)NCC1CC1  C#CCS([NH])(=O)=O + [CH2]C1CC1  370.5
mercapto       O=S(=O)(CS)NCC1CC1    [NH]S(=O)(=O)CS + [CH2]C1CC1    371.1
chloro         O=S(=O)(CCl)NCC1CC1   [NH]S(=O)(=O)CCl + [CH2]C1CC1   373.4

substituent   molecule             product                       bond dissociation enthalpy (kJ/mol)
acetamido     CC(=O)NCOCOCBr       [CH2]NC(C)=O + [O]COCBr       341.8
H             COCOCBr              [CH3] + [O]COCBr              347.5
amino         NCOCOCBr             [CH2]N + [O]COCBr             347.5
chloromethyl  ClCCOCOCBr           [CH2]CCl + [O]COCBr           352.9
nitro         O=[N+]([O-])COCOCBr  [CH2][N+](=O)[O-] + [O]COCBr  354.1